## Calculated conformers (gas phase, atoms numbered as in the SMILES, hydrogens last, machine-learned potential, ±0.1 kcal/mol)

### C/N=C(\C=O)CC#N

conformer,shape,ΔE (kcal/mol)
1,N2-C3-C4-O5 167°; N2-C3-C6-C7 111°,0.00
2,N2-C3-C4-O5 171°; N2-C3-C6-C7 109°,0.21
3,N2-C3-C4-O5 -10°; N2-C3-C6-C7 125°,1.22

### C/N=C(/C=O)CC(F)(F)F

conformer,shape,ΔE (kcal/mol)
1,N2-C3-C4-O5 -174°; N2-C3-C6-C7 -85°; C3-C6-C7-F8 -176°,0.00
2,N2-C3-C4-O5 171°; N2-C3-C6-C7 94°; C3-C6-C7-F8 176°,0.71
3,N2-C3-C4-O5 171°; N2-C3-C6-C7 93°; C3-C6-C7-F8 177°,0.72
4,N2-C3-C4-O5 -176°; N2-C3-C6-C7 -172°; C3-C6-C7-F8 54°,5.93

### C/N=C(\C=O)CC(F)(F)F

conformer,shape,ΔE (kcal/mol)
1,N2-C3-C4-O5 164°; N2-C3-C6-C7 94°; C3-C6-C7-F8 56°,0.00
2,N2-C3-C4-O5 166°; N2-C3-C6-C7 93°; C3-C6-C7-F8 56°,0.05
3,N2-C3-C4-O5 22°; N2-C3-C6-C7 -108°; C3-C6-C7-F8 -59°,0.69

### C/N=C(/C=O)CC1CC1

conformer,shape,ΔE (kcal/mol)
1,N2-C3-C4-O5 -179°; N2-C3-C6-C7 82°; C3-C6-C7-C8 152°,0.00
2,N2-C3-C4-O5 177°; N2-C3-C6-C7 109°; C3-C6-C7-C8 -85°,1.12
3,N2-C3-C4-O5 178°; N2-C3-C6-C7 107°; C3-C6-C7-C8 -158°,1.15
4,N2-C3-C4-O5 178°; N2-C3-C6-C7 86°; C3-C6-C7-C8 42°,1.30

### C/N=C(\C=O)CC1CC1

conformer,shape,ΔE (kcal/mol)
1,N2-C3-C4-O5 171°; N2-C3-C6-C7 94°; C3-C6-C7-C8 85°,0.00
2,N2-C3-C4-O5 168°; N2-C3-C6-C7 95°; C3-C6-C7-C8 85°,0.00
3,N2-C3-C4-O5 178°; N2-C3-C6-C7 107°; C3-C6-C7-C8 -147°,0.00
4,N2-C3-C4-O5 176°; N2-C3-C6-C7 -10°; C3-C6-C7-C8 -89°,0.61
5,N2-C3-C4-O5 -24°; N2-C3-C6-C7 112°; C3-C6-C7-C8 -79°,1.05

### C/N=C(/C=O)CCC(=O)O

conformer,shape,ΔE (kcal/mol)
1,N2-C3-C4-O5 174°; N2-C3-C6-C7 119°; C3-C6-C7-C8 -70°; C6-C7-C8-O9 -11°; C7-C8-O10-H19 178°,0.00
2,N2-C3-C4-O5 -177°; N2-C3-C6-C7 97°; C3-C6-C7-C8 -178°; C6-C7-C8-O9 5°; C7-C8-O10-H19 -179°,0.85
3,N2-C3-C4-O5 -178°; N2-C3-C6-C7 99°; C3-C6-C7-C8 -179°; C6-C7-C8-O9 3°; C7-C8-O10-H19 180°,0.89
4,N2-C3-C4-O5 -165°; N2-C3-C6-C7 -68°; C3-C6-C7-C8 -57°; C6-C7-C8-O9 13°; C7-C8-O10-H19 -178°,1.65
5,N2-C3-C4-O5 177°; N2-C3-C6-C7 107°; C3-C6-C7-C8 -65°; C6-C7-C8-O9 97°; C7-C8-O10-H19 179°,2.14